Calculated forces (±0.009 eV/Å), one bond to hydrogen stretched or pressed. Atoms in the order of the SMILES, hydrogens last

molecule	bond	relaxed length (Å)	length (Å)	force on H, away from its neighbour (eV/Å)	energy above the relaxed shape (eV)
COC[C@H]1C(=O)NC(=O)[C@@H]1c1ccc(N)cc1	N15–H29	1.01	1.11	-3.34	0.19
NC(=O)/C=C/[C@H]1C[C@@H]1[N+](=O)[O-]	C7–H18	1.08	1.30	-4.26	0.56
C/C(=C\C(C)(C)C)[S@](C)=O	C1–H12	1.09	1.31	-3.89	0.52
C=CC/C=C/CC=O	C7–H18	1.11	1.44	-3.83	0.88
COC(=S)CCCO	C6–H15	1.09	1.19	-2.61	0.16
CONC(=S)NC(=O)OC	C1–H12	1.09	1.31	-3.97	0.53